## Tautomeric equilibria, computed (gas phase, 298.15 K, ±0.4 kcal/mol)

tautomer A: tautomer B | ΔH (A to B) (kcal/mol) | ΔG (A to B) (kcal/mol)
O=COCCC=C(O)O: O=COCCCC(=O)O | -22.3 | -23.4